Computed conformers (isolated molecules, atoms numbered as in the SMILES, hydrogens last, ±0.1 kcal/mol)

**CN(C)COC(=O)/C=C/P(C)C**

| conformer | shape | ΔE (kcal/mol) |
| --- | --- | --- |
| 1 | C1-N2-C4-O5 64°; N2-C4-O5-C6 176°; C4-O5-C6-O7 0°; O5-C6-C8-C9 179°; C8-C9-P10-C11 -25° | 0.00 |
| 2 | C1-N2-C4-O5 68°; N2-C4-O5-C6 -101°; C4-O5-C6-O7 -3°; O5-C6-C8-C9 177°; C8-C9-P10-C11 123° | 0.54 |
| 3 | C1-N2-C4-O5 65°; N2-C4-O5-C6 -177°; C4-O5-C6-O7 -1°; O5-C6-C8-C9 -177°; C8-C9-P10-C11 -124° | 0.90 |
| 4 | C1-N2-C4-O5 61°; N2-C4-O5-C6 99°; C4-O5-C6-O7 2°; O5-C6-C8-C9 1°; C8-C9-P10-C11 130° | 1.03 |
| 5 | C1-N2-C4-O5 -61°; N2-C4-O5-C6 -99°; C4-O5-C6-O7 -4°; O5-C6-C8-C9 -4°; C8-C9-P10-C11 -132° | 1.03 |

**CN(C)COC(=O)/C=C\P(C)C**

| conformer | shape | ΔE (kcal/mol) |
| --- | --- | --- |
| 1 | C1-N2-C4-O5 -65°; N2-C4-O5-C6 -180°; C4-O5-C6-O7 0°; O5-C6-C8-C9 174°; C8-C9-P10-C11 174° | 0.00 |
| 2 | C1-N2-C4-O5 -66°; N2-C4-O5-C6 161°; C4-O5-C6-O7 5°; O5-C6-C8-C9 1°; C8-C9-P10-C11 -176° | 0.54 |
| 3 | C1-N2-C4-O5 70°; N2-C4-O5-C6 -100°; C4-O5-C6-O7 7°; O5-C6-C8-C9 19°; C8-C9-P10-C11 175° | 0.98 |
| 4 | C1-N2-C4-O5 168°; N2-C4-O5-C6 -178°; C4-O5-C6-O7 1°; O5-C6-C8-C9 175°; C8-C9-P10-C11 173° | 3.02 |

**CN(C)COC(=O)/C=C/[N+](=O)[O-]**

| conformer | shape | ΔE (kcal/mol) |
| --- | --- | --- |
| 1 | C1-N2-C4-O5 -65°; N2-C4-O5-C6 180°; C4-O5-C6-O7 0°; O5-C6-C8-C9 -179°; C8-C9-N10-O11 0° | 0.00 |
| 2 | C1-N2-C4-O5 69°; N2-C4-O5-C6 -100°; C4-O5-C6-O7 -3°; O5-C6-C8-C9 -4°; C8-C9-N10-O11 177° | 0.08 |
| 3 | C1-N2-C4-O5 -66°; N2-C4-O5-C6 176°; C4-O5-C6-O7 0°; O5-C6-C8-C9 -4°; C8-C9-N10-O11 -2° | 0.42 |
| 4 | C1-N2-C4-O5 70°; N2-C4-O5-C6 177°; C4-O5-C6-O7 -1°; O5-C6-C8-C9 -178°; C8-C9-N10-O11 180° | 3.33 |

**CN(C)COC(=O)/C=C\[N+](=O)[O-]**

| conformer | shape | ΔE (kcal/mol) |
| --- | --- | --- |
| 1 | C1-N2-C4-O5 -65°; N2-C4-O5-C6 -178°; C4-O5-C6-O7 -1°; O5-C6-C8-C9 -1°; C8-C9-N10-O11 -91° | 0.00 |
| 2 | C1-N2-C4-O5 65°; N2-C4-O5-C6 -168°; C4-O5-C6-O7 -10°; O5-C6-C8-C9 -77°; C8-C9-N10-O11 168° | 0.11 |
| 3 | C1-N2-C4-O5 -65°; N2-C4-O5-C6 165°; C4-O5-C6-O7 10°; O5-C6-C8-C9 67°; C8-C9-N10-O11 -156° | 0.14 |

**COC(=O)/C=C/B(O)O**

| conformer | shape | ΔE (kcal/mol) |
| --- | --- | --- |
| 1 | C1-O2-C3-O4 0°; O2-C3-C5-C6 -179°; C5-C6-B7-O8 180°; C6-B7-O8-H15 0°; C6-B7-O9-H16 -180° | 0.00 |
| 2 | C1-O2-C3-O4 0°; O2-C3-C5-C6 179°; C5-C6-B7-O8 166°; C6-B7-O8-H15 -180°; C6-B7-O9-H16 -3° | 0.75 |
| 3 | C1-O2-C3-O4 0°; O2-C3-C5-C6 -1°; C5-C6-B7-O8 179°; C6-B7-O8-H15 180°; C6-B7-O9-H16 -180° | 3.13 |

**COC(=O)/C=C\B(O)O**

| conformer | shape | ΔE (kcal/mol) |
| --- | --- | --- |
| 1 | C1-O2-C3-O4 0°; O2-C3-C5-C6 179°; C5-C6-B7-O8 1°; C6-B7-O8-H15 0°; C6-B7-O9-H16 180°; hydrogen bond O8-H···O4 1.73 Å | 0.00 |
| 2 | C1-O2-C3-O4 0°; O2-C3-C5-C6 180°; C5-C6-B7-O8 95°; C6-B7-O8-H15 -10°; C6-B7-O9-H16 11° | 7.05 |
| 3 | C1-O2-C3-O4 1°; O2-C3-C5-C6 2°; C5-C6-B7-O8 -95°; C6-B7-O8-H15 8°; C6-B7-O9-H16 -8° | 7.47 |
| 4 | C1-O2-C3-O4 0°; O2-C3-C5-C6 0°; C5-C6-B7-O8 -94°; C6-B7-O8-H15 -177°; C6-B7-O9-H16 176° | 9.76 |